## Bond lengths and angles (calculated, gas phase, atoms numbered as in the SMILES, hydrogens last)

### COc1nc(Nc2nnsn2)cc2ncc(C(F)F)cc12

bond: length (Å)
- C1-O2: 1.428
- O2-C3: 1.338
- C3:N4: 1.300
- N4:C5: 1.366
- C5-N6: 1.387
- N6-C7: 1.359
- C7:N8: 1.383
- N8:N9: 1.287
- N9:S10: 1.653
- S10:N11: 1.625
- C5:C12: 1.370
- C12:C13: 1.415
- C13:N14: 1.363
- N14:C15: 1.313
- C15:C16: 1.414
- C16-C17: 1.497
- C17-F18: 1.361
- C17-F19: 1.355
- C16:C20: 1.371
- C20:C21: 1.404
- C21:C3: 1.429
- N11:C7: 1.316
- C21:C13: 1.409

angle: value (degrees)
- C1-O2-C3: 116.3
- O2-C3-N4: 120.2
- O2-C3-C21: 115.8
- N4-C3-C21: 123.9
- C3-N4-C5: 118.0
- N4-C5-N6: 110.7
- N4-C5-C12: 124.3
- N6-C5-C12: 125.0
- C5-N6-C7: 129.3
- N6-C7-N8: 116.2
- N6-C7-N11: 126.4
- N8-C7-N11: 117.5
- C7-N8-N9: 110.8
- N8-N9-S10: 109.6

### CC(C)(C)[C@@H](F)CC=O

bond: length (Å)
- C1-C2: 1.529
- C2-C3: 1.527
- C2-C4: 1.528
- C2-C5: 1.528
- C5-F6: 1.400
- C5-C7: 1.513
- C7-C8: 1.507
- C8=O9: 1.205

angle: value (degrees)
- C1-C2-C3: 109.4
- C1-C2-C4: 109.1
- C1-C2-C5: 108.0
- C3-C2-C4: 110.1
- C3-C2-C5: 111.1
- C4-C2-C5: 109.0
- C2-C5-F6: 109.1
- C2-C5-C7: 116.6
- F6-C5-C7: 106.6
- C5-C7-C8: 111.1
- C7-C8-O9: 124.0

### OCC[C@@H]1CC[C@H]1c1cccs1

bond: length (Å)
- O1-C2: 1.419
- C2-C3: 1.522
- C3-C4: 1.512
- C4-C5: 1.543
- C5-C6: 1.543
- C6-C7: 1.550
- C7-C8: 1.487
- C8:C9: 1.368
- C9:C10: 1.424
- C10:C11: 1.363
- C11:S12: 1.715
- C7-C4: 1.552
- S12:C8: 1.729

angle: value (degrees)
- O1-C2-C3: 112.8
- C2-C3-C4: 112.7
- C3-C4-C5: 120.5
- C3-C4-C7: 118.8
- C5-C4-C7: 88.1
- C4-C5-C6: 88.1
- C5-C6-C7: 88.1
- C6-C7-C8: 120.6
- C6-C7-C4: 87.5
- C8-C7-C4: 120.0
- C7-C8-C9: 128.6
- C7-C8-S12: 121.1
- C9-C8-S12: 110.3
- C8-C9-C10: 113.4

### C#C[C@@H](c1ccc2ccnnc2c1)S(C)(=O)=O

bond: length (Å)
- C1#C2: 1.204
- C2-C3: 1.454
- C3-C4: 1.510
- C4:C5: 1.423
- C5:C6: 1.366
- C6:C7: 1.418
- C7:C8: 1.403
- C8:C9: 1.370
- C9:N10: 1.360
- N10:N11: 1.300
- N11:C12: 1.364
- C12:C13: 1.417
- C3-S14: 1.827
- S14-C15: 1.763
- S14=O16: 1.433
- S14=O17: 1.430
- C13:C4: 1.369
- C12:C7: 1.411

angle: value (degrees)
- C1-C2-C3: 178.5
- C2-C3-C4: 114.8
- C2-C3-S14: 109.5
- C4-C3-S14: 111.1
- C3-C4-C5: 118.5
- C3-C4-C13: 121.5
- C5-C4-C13: 120.0
- C4-C5-C6: 120.9
- C5-C6-C7: 120.0
- C6-C7-C8: 124.9
- C6-C7-C12: 119.1
- C8-C7-C12: 115.9
- C7-C8-C9: 117.6
- C8-C9-N10: 123.9